Calculated positions (Å), a relaxed molecule. Atoms in the order of the SMILES, hydrogens last

18
C5H10N2O
C -0.656 0.341 -2.094
C -1.431 0.424 -0.787
C -0.732 -0.300 0.326
C -0.805 0.139 1.738
N 0.399 0.403 0.959
C 1.518 -0.397 1.285
N 2.394 -0.489 0.242
O 1.687 -0.941 2.354
H 0.325 0.803 -1.985
H -1.179 0.857 -2.897
H -0.509 -0.696 -2.398
H -2.427 -0.006 -0.911
H -1.561 1.465 -0.492
H -0.573 -1.363 0.173
H -0.712 -0.607 2.514
H -1.378 1.022 1.983
H 2.342 0.212 -0.473
H 3.298 -0.865 0.461

Bonds of each atom but hydrogen, with their lengths:
C1: C2 1.522, H9 1.090, H10 1.088, H11 1.091
C2: C1 1.522, C3 1.501, H12 1.092, H13 1.090
C3: C2 1.501, C4 1.480, N5 1.474, H14 1.086
C4: C3 1.480, N5 1.458, H15 1.080, H16 1.081
N5: C3 1.474, C4 1.458, C6 1.414
C6: N5 1.414, N7 1.365, O8 1.211
N7: C6 1.365, H17 1.003, H18 1.003
O8: C6 1.211

Double bond: C6=O8

SMILES: CC[C@@H]1CN1C(N)=O